**Bond strengths of O=CCCCc1ccc(C(F)(F)F)cc1 (computed, gas phase, 298.15 K, from a machine-learned potential, ±0.6 kcal/mol)**

bond: radicals formed | bond dissociation enthalpy (kcal/mol)
C-C: [CH2]CC=O + [CH2]c1ccc(C(F)(F)F)cc1 | 77.8
C-C: [CH2]C=O + [CH2]Cc1ccc(C(F)(F)F)cc1 | 83.7
C-C: [CH]=O (formyl radical) + [CH2]CCc1ccc(C(F)(F)F)cc1 | 84.3
C-H: O=CCC[CH]c1ccc(C(F)(F)F)cc1 + [H] (hydrogen atom) | 88.4
C-H: O=[C]CCCc1ccc(C(F)(F)F)cc1 + [H] (hydrogen atom) | 89.4
C-H: O=C[CH]CCc1ccc(C(F)(F)F)cc1 + [H] (hydrogen atom) | 91.3
C-H: O=CC[CH]Cc1ccc(C(F)(F)F)cc1 + [H] (hydrogen atom) | 99.2
C-C: [CH2]CCC=O + FC(F)(F)c1cc[c]cc1 | 104.0
C-C: O=CCCCc1cc[c]cc1 + F[C](F)F | 111.0
C-H: O=CCCCc1[c]cc(C(F)(F)F)cc1 + [H] (hydrogen atom) | 113.0
C-H: O=CCCCc1c[c]c(C(F)(F)F)cc1 + [H] (hydrogen atom) | 114.0
C-F: O=CCCCc1ccc([C](F)F)cc1 + [F] (fluorine atom) | 119.6